Calculated conformers (isolated molecules, atoms numbered as in the SMILES, hydrogens last, ±0.004 eV)

O=Cc1nc(O)cnc1[C@H](/C=N\O)Oc1ccccn1:

conformer: shape, ΔE (eV)
1: O1-C2-C3-N4 -178°; N4-C5-O6-H22 0°; N8-C9-C10-C11 61°; C9-C10-C11-N12 71°; C11-N12-O13-H26 177°, 0.000
2: O1-C2-C3-N4 20°; N4-C5-O6-H22 0°; N8-C9-C10-C11 51°; C9-C10-C11-N12 78°; C11-N12-O13-H26 179°, 0.018
3: O1-C2-C3-N4 174°; N4-C5-O6-H22 0°; N8-C9-C10-C11 24°; C9-C10-C11-N12 73°; C11-N12-O13-H26 178°, 0.023
4: O1-C2-C3-N4 -179°; N4-C5-O6-H22 0°; N8-C9-C10-C11 -127°; C9-C10-C11-N12 62°; C11-N12-O13-H26 178°, 0.075

CP(C)[C@H]1CCCC[C@@H]1C#N:

1: C1-P2-C4-C5 52°; P2 on C4 equatorial; C10 on C9 equatorial, 0.000
2: C1-P2-C4-C5 66°; P2 on C4 axial; C10 on C9 axial, 0.002
3: C1-P2-C4-C5 -97°; P2 on C4 equatorial; C10 on C9 equatorial, 0.042
4: C1-P2-C4-C5 -28°; P2 on C4 axial; C10 on C9 axial, 0.117
5: C1-P2-C4-C5 161°; P2 on C4 axial; C10 on C9 axial, 0.135

c1ccc(CNc2cccnc2CCCc2nnco2)cc1:

1: C3-C4-C5-N6 -26°; C4-C5-N6-C7 -77°; C5-N6-C7-C8 12°; N11-C12-C13-C14 -95°; C12-C13-C14-C15 -168°; hydrogen bond N6-H···N17 2.13 Å, 0.000
2: C3-C4-C5-N6 -25°; C4-C5-N6-C7 -80°; C5-N6-C7-C8 14°; N11-C12-C13-C14 -69°; C12-C13-C14-C15 -68°; hydrogen bond N6-H···N17 2.08 Å, 0.017
3: C3-C4-C5-N6 54°; C4-C5-N6-C7 167°; C5-N6-C7-C8 16°; N11-C12-C13-C14 -62°; C12-C13-C14-C15 -69°, 0.110
4: C3-C4-C5-N6 156°; C4-C5-N6-C7 -75°; C5-N6-C7-C8 6°; N11-C12-C13-C14 29°; C12-C13-C14-C15 60°, 0.129
5: C3-C4-C5-N6 152°; C4-C5-N6-C7 -78°; C5-N6-C7-C8 16°; N11-C12-C13-C14 -19°; C12-C13-C14-C15 -69°, 0.163

C=C(C)[C@H](c1ccccc1)C1CC1:

1: C1-C2-C4-C5 121°; C2-C4-C5-C6 -56°; C2-C4-C11-C12 -82°, 0.000
2: C1-C2-C4-C5 114°; C2-C4-C5-C6 -44°; C2-C4-C11-C12 162°, 0.011
3: C1-C2-C4-C5 -114°; C2-C4-C5-C6 -126°; C2-C4-C11-C12 -80°, 0.017
4: C1-C2-C4-C5 7°; C2-C4-C5-C6 -85°; C2-C4-C11-C12 -163°, 0.047
5: C1-C2-C4-C5 -139°; C2-C4-C5-C6 -97°; C2-C4-C11-C12 -53°, 0.088

CN(C)CNC(=O)CC(=O)O:

1: C1-N2-C4-N5 64°; N2-C4-N5-C6 -98°; C4-N5-C6-O7 0°; N5-C6-C8-C9 -145°; C6-C8-C9-O10 153°; hydrogen bond O11-H···O7 1.72 Å, 0.000
2: C1-N2-C4-N5 72°; N2-C4-N5-C6 -108°; C4-N5-C6-O7 -5°; N5-C6-C8-C9 147°; C6-C8-C9-O10 -155°; hydrogen bond O11-H···O7 1.71 Å, 0.024
3: C1-N2-C4-N5 69°; N2-C4-N5-C6 -108°; C4-N5-C6-O7 -2°; N5-C6-C8-C9 9°; C6-C8-C9-O10 -15°; hydrogen bond N5-H···O10 1.95 Å, 0.051
4: C1-N2-C4-N5 -170°; N2-C4-N5-C6 69°; C4-N5-C6-O7 -172°; N5-C6-C8-C9 -180°; C6-C8-C9-O10 -179°; hydrogen bond O11-H···O7 1.67 Å, 0.092

C=C[C@H](OC(=O)C[Si](C)(C)C)SC:

1: C1-C2-C3-O4 4°; C2-C3-O4-C5 147°; C3-O4-C5-O6 -4°; O4-C5-C7-Si8 -99°; C5-C7-Si8-C9 -62°, 0.000
2: C1-C2-C3-O4 7°; C2-C3-O4-C5 148°; C3-O4-C5-O6 -1°; O4-C5-C7-Si8 -87°; C5-C7-Si8-C9 62°, 0.049
3: C1-C2-C3-O4 -131°; C2-C3-O4-C5 148°; C3-O4-C5-O6 -4°; O4-C5-C7-Si8 -99°; C5-C7-Si8-C9 176°, 0.068
4: C1-C2-C3-O4 -123°; C2-C3-O4-C5 137°; C3-O4-C5-O6 2°; O4-C5-C7-Si8 -89°; C5-C7-Si8-C9 -59°, 0.070
5: C1-C2-C3-O4 -110°; C2-C3-O4-C5 90°; C3-O4-C5-O6 3°; O4-C5-C7-Si8 89°; C5-C7-Si8-C9 55°, 0.086